Reaction energies, calculated (isolated molecules, 298.15 K, machine-learned potential, ±3 kJ/mol):

reaction: heat of reaction (kJ/mol), ΔG (kJ/mol)
COC(=O)N1CCC(F)CC1=O + ClCl (chlorine) ⇌ COC(=O)N1CCC(F)C(Cl)C1=O + Cl (hydrogen chloride): -106.6, -103.1
COC(=O)N1CCC(F)CC1=O + ClCl (chlorine) ⇌ COC(=O)N1CCC(F)(Cl)CC1=O + Cl (hydrogen chloride): -131.7, -127.8
COC(=O)N1CCC(F)CC1=O + O (water) ⇌ CO (methanol) + O=C(O)N1CCC(F)CC1=O: -13.0, -14.7
COC(=O)N1CCC(N)CC1=O + O (water) ⇌ CO (methanol) + NC1CCN(C(=O)O)C(=O)C1: -15.1, -16.8
COC(=O)N1CCC(N)CC1=O + ClCl (chlorine) ⇌ COC(=O)N1CC(Cl)C(N)CC1=O + Cl (hydrogen chloride): -125.4, -123.4
COC(=O)N1CCC(N)CC1=O + ClCl (chlorine) ⇌ NC1CCN(C(=O)OCCl)C(=O)C1 + Cl (hydrogen chloride): -118.6, -115.0
COC(=O)N1CCC(S)CC1=O + O (water) ⇌ CO (methanol) + O=C(O)N1CCC(S)CC1=O: -12.9, -14.8
COC(=O)N1CCC(S)CC1=O + ClCl (chlorine) ⇌ O=C1CC(S)CCN1C(=O)OCCl + Cl (hydrogen chloride): -115.9, -110.9
COC(=O)N1CCC(S)CC1=O + ClCl (chlorine) ⇌ COC(=O)N1C(=O)CC(S)CC1Cl + Cl (hydrogen chloride): -128.7, -125.1
COC(=O)N1CCC(SC)CC1=O + ClCl (chlorine) ⇌ CSC1CCN(C(=O)OCCl)C(=O)C1 + Cl (hydrogen chloride): -118.3, -114.0
COC(=O)N1CCC(SC)CC1=O + ClCl (chlorine) ⇌ COC(=O)N1CCC(SC)C(Cl)C1=O + Cl (hydrogen chloride): -114.0, -109.7
COC(=O)N1CCC(SC)CC1=O + OO (hydrogen peroxide) ⇌ COC(=O)N1CCC(S(C)=O)CC1=O + O (water): -219.2, -210.4
COC(=O)N1CCC(SC)CC1=O + O (water) ⇌ CO (methanol) + CSC1CCN(C(=O)O)C(=O)C1: -14.0, -16.0
COC1CCN(Br)C(=O)C1 + ClCl (chlorine) ⇌ COC1CCN(Br)C(=O)C1Cl + Cl (hydrogen chloride): -109.3, -107.1
COC1CCN(Br)C(=O)C1 + ClCl (chlorine) ⇌ O=C1CC(OCCl)CCN1Br + Cl (hydrogen chloride): -133.9, -129.6
COC1CCN(C(=O)O)C(=O)C1 + ClCl (chlorine) ⇌ COC1CCN(C(=O)O)C(=O)C1Cl + Cl (hydrogen chloride): -104.5, -102.2
COC1CCN(C(=O)O)C(=O)C1 + CN (methylamine) ⇌ CNC(=O)N1CCC(OC)CC1=O + O (water): -28.8, -26.9
COC1CCN(C(=O)O)C(=O)C1 + CO (methanol) ⇌ COC(=O)N1CCC(OC)CC1=O + O (water): 15.0, 16.3
COC1CCN(C(=O)O)C(=O)C1 + ClCl (chlorine) ⇌ COC1(Cl)CCN(C(=O)O)C(=O)C1 + Cl (hydrogen chloride): -139.5, -135.2
COC1CCN(C(C)(C)C)C(=O)C1 + ClCl (chlorine) ⇌ COC1CC(=O)N(C(C)(C)C)C(Cl)C1 + Cl (hydrogen chloride): -138.9, -135.7
COC1CCN(C(C)(C)C)C(=O)C1 + C (methane) ⇌ CC (ethane) + COC1CCN(C(C)C)C(=O)C1: 3.5, -4.4
COC1CCN(C(C)(C)C)C(=O)C1 + ClCl (chlorine) ⇌ COC1CC(=O)N(C(C)(C)C)CC1Cl + Cl (hydrogen chloride): -124.2, -121.2
COC1CCN(C(C)=O)C(=O)C1 + C (methane) ⇌ CC (ethane) + COC1CCN(C=O)C(=O)C1: 25.0, 21.0
COC1CCN(C(C)=O)C(=O)C1 + ClCl (chlorine) ⇌ CC(=O)N1CCC(OCCl)CC1=O + Cl (hydrogen chloride): -131.9, -128.6
COC1CCN(C(C)=O)C(=O)C1 + ClCl (chlorine) ⇌ COC1(Cl)CCN(C(C)=O)C(=O)C1 + Cl (hydrogen chloride): -143.1, -138.6
COC1CCN(C(N)=O)C(=O)C1 + ClCl (chlorine) ⇌ COC1CCN(C(N)=O)C(=O)C1Cl + Cl (hydrogen chloride): -107.0, -103.9
COC1CCN(C(N)=O)C(=O)C1 + O (water) ⇌ COC1CCN(C(=O)O)C(=O)C1 + N (ammonia): 5.7, 7.8
COC1CCN(C(N)=O)C(=O)C1 + ClCl (chlorine) ⇌ COC1(Cl)CCN(C(N)=O)C(=O)C1 + Cl (hydrogen chloride): -141.9, -137.6
COC1CCN(C)C(=O)C1 + ClCl (chlorine) ⇌ COC1CC(=O)N(C)C(Cl)C1 + Cl (hydrogen chloride): -136.9, -134.8
COC1CCN(C)C(=O)C1 + ClCl (chlorine) ⇌ COC1CCN(C)C(=O)C1Cl + Cl (hydrogen chloride): -112.5, -110.7
COC1CCN(C2CC2)C(=O)C1 + ClCl (chlorine) ⇌ COC1CC(=O)N(C2CC2)C(Cl)C1 + Cl (hydrogen chloride): -139.7, -136.8
COC1CCN(C2CC2)C(=O)C1 + ClCl (chlorine) ⇌ COC1CC(=O)N(C2CC2)CC1Cl + Cl (hydrogen chloride): -122.1, -118.4
COC1CCN(C2CC2)C(=O)C1 + [H][H] (hydrogen) ⇌ CCCN1CCC(OC)CC1=O: -160.1, -128.0
COC1CCN(C2CC2)C(=O)C1 + [H][H] (hydrogen) ⇌ COC1CCN(C(C)C)C(=O)C1: -164.2, -130.3
COC1CCN(C=O)C(=O)C1 + ClCl (chlorine) ⇌ COC1(Cl)CCN(C=O)C(=O)C1 + Cl (hydrogen chloride): -141.5, -137.3
COC1CCN(C=O)C(=O)C1 + OO (hydrogen peroxide) ⇌ COC1CCN(C(=O)O)C(=O)C1 + O (water): -355.0, -346.6
COC1CCN(C=O)C(=O)C1 + ClCl (chlorine) ⇌ COC1CC(=O)N(C=O)C(Cl)C1 + Cl (hydrogen chloride): -122.5, -120.6